Bond strengths, calculated (gas phase, 298.15 K, ±0.02 eV)

**Cc1cnc(C)nc1**

bond	radicals formed	bond dissociation enthalpy (eV)
C-H	[CH2]c1cnc(C)nc1 + hydrogen atom, [H]	3.914
C-H	[CH2]c1ncc(C)cn1 + hydrogen atom, [H]	3.996
C-C	Cc1cn[c]nc1 + methyl radical, [CH3]	4.453
C-C	methyl radical, [CH3] + Cc1nc[c]cn1	4.569
C-H	Cc1[c]nc(C)nc1 + hydrogen atom, [H]	4.571

**C=CNC(=S)NP(C)C**

bond	radicals formed	bond dissociation enthalpy (eV)
C-P	C=CNC(=S)N[P]C + methyl radical, [CH3]	3.142
N-P	C=CNC([NH])=S + C[P]C	3.288
C-N	C=C[NH] + CP(C)N[C]=S	3.460
C-N	C=CN[C]=S + CP(C)[NH]	3.582
N-H	C=CNC(=S)[N]P(C)C + hydrogen atom, [H]	3.731
C-N	vinyl radical, [CH]=C + CP(C)NC([NH])=S	3.919
N-H	C=C[N]C(=S)NP(C)C + hydrogen atom, [H]	3.944
C-H	[CH2]P(C)NC(=S)NC=C + hydrogen atom, [H]	4.268
C-H	C=[C]NC(=S)NP(C)C + hydrogen atom, [H]	4.733
C-H	[CH]=CNC(=S)NP(C)C + hydrogen atom, [H]	4.881